Enthalpies of homolysis, calculated (gas phase, 298.15 K, ±0.5 kcal/mol)

**OCCc1cnccn1**

{"bond": "C-C", "radicals_formed": "[CH2]O + [CH2]c1cnccn1", "enthalpy_of_homolysis_kcal_per_mol": 77.7}
{"bond": "C-H", "radicals_formed": "OC[CH]c1cnccn1 + hydrogen atom, [H]", "enthalpy_of_homolysis_kcal_per_mol": 89.4}
{"bond": "C-H", "radicals_formed": "O[CH]Cc1cnccn1 + hydrogen atom, [H]", "enthalpy_of_homolysis_kcal_per_mol": 93.9}
{"bond": "C-O", "radicals_formed": "hydroxyl radical, [OH] + [CH2]Cc1cnccn1", "enthalpy_of_homolysis_kcal_per_mol": 97.0}
{"bond": "C-C", "radicals_formed": "[CH2]CO + [c]1cnccn1", "enthalpy_of_homolysis_kcal_per_mol": 102.2}
{"bond": "O-H", "radicals_formed": "[O]CCc1cnccn1 + hydrogen atom, [H]", "enthalpy_of_homolysis_kcal_per_mol": 107.0}
{"bond": "C-H", "radicals_formed": "OCCc1[c]nccn1 + hydrogen atom, [H]", "enthalpy_of_homolysis_kcal_per_mol": 107.1}
{"bond": "C-H", "radicals_formed": "OCCc1cnc[c]n1 + hydrogen atom, [H]", "enthalpy_of_homolysis_kcal_per_mol": 107.9}
{"bond": "C-H", "radicals_formed": "OCCc1cn[c]cn1 + hydrogen atom, [H]", "enthalpy_of_homolysis_kcal_per_mol": 108.2}

**OCCc1cnncn1**

{"bond": "C-C", "radicals_formed": "[CH2]O + [CH2]c1cnncn1", "enthalpy_of_homolysis_kcal_per_mol": 78.0}
{"bond": "C-H", "radicals_formed": "OC[CH]c1cnncn1 + hydrogen atom, [H]", "enthalpy_of_homolysis_kcal_per_mol": 89.8}
{"bond": "C-H", "radicals_formed": "O[CH]Cc1cnncn1 + hydrogen atom, [H]", "enthalpy_of_homolysis_kcal_per_mol": 94.3}
{"bond": "C-O", "radicals_formed": "hydroxyl radical, [OH] + [CH2]Cc1cnncn1", "enthalpy_of_homolysis_kcal_per_mol": 96.4}
{"bond": "C-C", "radicals_formed": "[CH2]CO + [c]1cnncn1", "enthalpy_of_homolysis_kcal_per_mol": 100.6}
{"bond": "O-H", "radicals_formed": "[O]CCc1cnncn1 + hydrogen atom, [H]", "enthalpy_of_homolysis_kcal_per_mol": 106.9}
{"bond": "C-H", "radicals_formed": "OCCc1[c]nncn1 + hydrogen atom, [H]", "enthalpy_of_homolysis_kcal_per_mol": 108.4}
{"bond": "C-H", "radicals_formed": "OCCc1cnn[c]n1 + hydrogen atom, [H]", "enthalpy_of_homolysis_kcal_per_mol": 110.1}